**Bond dissociation enthalpies, computed (isolated molecules, 298.15 K, ±1.9 kJ/mol)**

N#CCN1CC1:

| bond | radicals formed | bond dissociation enthalpy (kJ/mol) |
| --- | --- | --- |
| C-C | [C]#N + [CH2]N1CC1 | 479.9 |
| C-N | [CH2]C#N + C1C[N]1 | 295.1 |
| C-H | N#C[CH]N1CC1 + [H] (hydrogen atom) | 365.1 |
| C-H | N#CCN1[CH]C1 + [H] (hydrogen atom) | 441.3 |

C1CCC2SOCC2C1:

| bond | radicals formed | bond dissociation enthalpy (kJ/mol) |
| --- | --- | --- |
| C-H | [CH]1CCC2SOCC2C1 + [H] (hydrogen atom) | 415.5 |
| C-H | [CH]1CCC2COSC2C1 + [H] (hydrogen atom) | 417.5 |
| C-H | [CH]1CCCC2COSC12 + [H] (hydrogen atom) | 404.7 |
| C-H | C1CCC2COS[C]2C1 + [H] (hydrogen atom) | 373.0 |
| C-H | [CH]1OSC2CCCCC12 + [H] (hydrogen atom) | 399.0 |
| C-H | C1CCC2SOC[C]2C1 + [H] (hydrogen atom) | 403.5 |
| C-H | [CH]1CCCC2SOCC12 + [H] (hydrogen atom) | 413.1 |